Isomers (calculated, isolated molecules, 298.15 K, machine-learned potential, ±0.012 eV)

C9H13NO:

isomer,enthalpy above the lowest of these (eV)
C#CC/N=C(\CC1CC1)OC,0.000
C#CC/N=C(/CC1CC1)OC,0.186

C13H19N3O:

isomer,enthalpy above the lowest of these (eV)
NC(=O)[C@H]1CNC[C@@H]2CCc3c[nH]cc3C[C@H]21,0.000
NC(=O)[C@H]1CNC[C@H]2CCc3c[nH]cc3C[C@@H]21,0.087
NC(=O)[C@H]1CNC[C@@H]2CCc3c[nH]cc3C[C@@H]21,0.135
NC(=O)[C@H]1CNC[C@H]2CCc3c[nH]cc3C[C@H]21,0.234

C14H12FN5O2:

isomer,enthalpy above the lowest of these (eV)
CC(=O)Nc1c(F)cc2[nH]c(/C=C\C#N)nc2c1/C=C\NO,0.000
CC(=O)Nc1c(F)cc2[nH]c(/C=C\C#N)nc2c1/C=C/NO,0.011
CC(=O)Nc1c(F)cc2[nH]c(/C=C/C#N)nc2c1/C=C\NO,0.043
CC(=O)Nc1c(F)cc2[nH]c(/C=C/C#N)nc2c1/C=C/NO,0.131